# Bonds broken and formed, calculated (isolated molecules, 298.15 K, bond dissociation enthalpies in kJ/mol, ±2 kJ/mol)

CC(CCS)C(N)=O + hydrogen, [H][H] → NC(=O)CCCS + methane, C: ΔH -43.4 kJ/mol
  broken: C-C in CC(CCS)C(N)=O 354.8, H-H in hydrogen, [H][H] 435.4
  formed: C-H in NC(=O)CCCS 395.6, C-H in methane, C 438.0

CC(CCS)Cc1ccccc1 + chlorine, ClCl → CC(CCl)CCS + chlorobenzene, Clc1ccccc1: ΔH -89.2 kJ/mol
  broken: C-C in CC(CCS)Cc1ccccc1 431.7, Cl-Cl in chlorine, ClCl 242.0
  formed: C-Cl in CC(CCl)CCS 357.5, C-Cl in chlorobenzene, Clc1ccccc1 405.4